Enthalpies of homolysis (computed, isolated molecules, 298.15 K, from a machine-learned potential, ±0.5 kcal/mol):

CN(C)C1OCCC1N

bond,radicals formed,enthalpy of homolysis (kcal/mol)
C-N,C[N]C + NC1[CH]OCC1,79.4
C-N,[CH3] + C[N]C1OCCC1N,79.7
C-N,CN(C)C1[CH]CCO1 + [NH2],84.8
C-H,CN(C)C1OCC[C]1N + [H],89.2
C-H,CN(C)[C]1OCCC1N + [H],92.6
C-H,CN(C)C1O[CH]CC1N + [H],93.4
C-H,[CH2]N(C)C1OCCC1N + [H],94.0
C-H,CN(C)C1OC[CH]C1N + [H],99.6
N-H,CN(C)C1OCCC1[NH] + [H],100.2

CON1CC(C)CC1=O

bond,radicals formed,enthalpy of homolysis (kcal/mol)
C-O,[CH3] + CC1CC(=O)N([O])C1,57.2
N-O,C[O] + CC1C[N]C(=O)C1,60.0
C-C,CON1C[CH]CC1=O + [CH3],89.0
C-H,CON1[CH]C(C)CC1=O + [H],94.3
C-H,CON1CC(C)[CH]C1=O + [H],95.1
C-H,CON1C[C](C)CC1=O + [H],96.9
C-H,[CH2]ON1CC(C)CC1=O + [H],98.7
C-H,[CH2]C1CC(=O)N(OC)C1 + [H],101.9

C#CCC#CCC

bond,radicals formed,enthalpy of homolysis (kcal/mol)
C-C,C#CCC#C[CH2] + [CH3],78.8
C-H,C#C[CH]C#CCC + [H],80.2
C-H,C#CCC#C[CH]C + [H],88.6
C-H,C#CCC#CC[CH2] + [H],102.3
C-C,C#C[CH2] + [C]#CCC,110.3
C-C,[C]#C + [CH2]C#CCC,110.6
C-C,[C]#CCC#C + [CH2]C,124.6
C-H,[C]#CCC#CCC + [H],133.4

CC(C)c1cocc1N

bond,radicals formed,enthalpy of homolysis (kcal/mol)
C-C,[CH3] + C[CH]c1cocc1N,77.0
N-H,CC(C)c1cocc1[NH] + [H],86.3
C-H,C[C](C)c1cocc1N + [H],88.3
C-H,[CH2]C(C)c1cocc1N + [H],101.1
C-N,CC(C)c1[c]coc1 + [NH2],106.5
C-C,C[CH]C + Nc1[c]coc1,108.4
C-H,CC(C)c1[c]occ1N + [H],118.9
C-H,CC(C)c1co[c]c1N + [H],119.9